Reaction thermochemistry (computed, isolated molecules, 298.15 K, ±3 kJ/mol)

{"reaction": "COC(=O)C1=NOCC1 + chlorine (ClCl) → COC(=O)C1=NOC(Cl)C1 + hydrogen chloride (Cl)", "type": "chlorination of a saturated carbon", "delta_h_kj_per_mol": -131.8, "delta_g_kj_per_mol": -128.1}
{"reaction": "COC(=O)C1=NOCC1 + chlorine (ClCl) → O=C(OCCl)C1=NOCC1 + hydrogen chloride (Cl)", "type": "chlorination of a saturated carbon", "delta_h_kj_per_mol": -115.8, "delta_g_kj_per_mol": -113.0}
{"reaction": "COC(=O)C1=NOCC1 + hydrogen ([H][H]) → COC(=O)C1CCON1", "type": "hydrogenation of the C=N bond", "delta_h_kj_per_mol": -57.6, "delta_g_kj_per_mol": -19.6}
{"reaction": "COC(=O)C1=NOCC1 + methane (C) → CC1=NOCC1 + methyl formate (COC=O)", "type": "exchange of groups with methane", "delta_h_kj_per_mol": 16.9, "delta_g_kj_per_mol": 9.1}
{"reaction": "CC(=O)C(C)CC#N + methanol (CO) → COC(C)(O)C(C)CC#N", "type": "addition of methanol to the carbonyl group", "delta_h_kj_per_mol": -37.2, "delta_g_kj_per_mol": 24.3}
{"reaction": "CC(=O)C(C)CC#N + hydrogen cyanide (C#N) → CC(CC#N)C(C)(O)C#N", "type": "addition of hydrogen cyanide to the carbonyl group", "delta_h_kj_per_mol": -41.2, "delta_g_kj_per_mol": 11.3}
{"reaction": "CC(=O)C(C)CC#N + methane (C) → hydrogen cyanide (C#N) + CCC(C)C(C)=O", "type": "exchange of groups with methane", "delta_h_kj_per_mol": 42.1, "delta_g_kj_per_mol": 41.8}
{"reaction": "CC(=O)C(C)CC#N + methane (C) → acetone (CC(C)=O) + CCCC#N", "type": "exchange of groups with methane", "delta_h_kj_per_mol": 12.8, "delta_g_kj_per_mol": 4.1}
{"reaction": "NC1(S)CCCC1 + chlorine (ClCl) → NC1(S)CCC(Cl)C1 + hydrogen chloride (Cl)", "type": "chlorination of a saturated carbon", "delta_h_kj_per_mol": -129.3, "delta_g_kj_per_mol": -126.6}
{"reaction": "NC1(S)CCCC1 + chlorine (ClCl) → NC1(S)CCCC1Cl + hydrogen chloride (Cl)", "type": "chlorination of a saturated carbon", "delta_h_kj_per_mol": -134.3, "delta_g_kj_per_mol": -130.4}
{"reaction": "O=C1CCC(S)CC1F + methylamine (CN) → CN=C1CCC(S)CC1F + water (O)", "type": "imine formation with methylamine", "delta_h_kj_per_mol": -11.2, "delta_g_kj_per_mol": -7.4}
{"reaction": "O=C1CCC(S)CC1F + hydroxylamine (NO) → ON=C1CCC(S)CC1F + water (O)", "type": "oxime formation", "delta_h_kj_per_mol": -55.3, "delta_g_kj_per_mol": -48.7}
{"reaction": "O=C1CCC(S)CC1F + methanol (CO) → COC1(O)CCC(S)CC1F", "type": "addition of methanol to the carbonyl group", "delta_h_kj_per_mol": -54.3, "delta_g_kj_per_mol": 2.0}
{"reaction": "O=C1CCC(S)CC1F + water (O) → OC1(O)CCC(S)CC1F", "type": "hydration of the carbonyl group", "delta_h_kj_per_mol": -43.4, "delta_g_kj_per_mol": 6.6}